Calculated electron affinities of radicals (isolated molecules, 298.15 K, machine-learned potential, ±2 kJ/mol)

radical: anion | electron affinity (kJ/mol)
- C[N]c1cc(B(O)O)ccc1C(=O)O: C[N-]c1cc(B(O)O)ccc1C(=O)O | 162
- CNc1cc(B(O)O)ccc1C([O])=O: CNc1cc(B(O)O)ccc1C(=O)[O-] | 372